**Conformers (computed, isolated molecules, atoms numbered as in the SMILES, hydrogens last, ±0.004 eV)**

Nc1ccc(/C=C/[C@@H]2C[C@@H]2B(O)O)cc1

conformer: shape | energy above the lowest (eV)
1: H16-N1-C2-C3 156°; C4-C5-C6-C7 167°; C6-C7-C8-C9 -28°; C9-C10-B11-O12 -45°; C10-B11-O12-H26 -8° | 0.000
2: H16-N1-C2-C3 155°; C4-C5-C6-C7 172°; C6-C7-C8-C9 -150°; C9-C10-B11-O12 161°; C10-B11-O12-H26 -180° | 0.146
3: H16-N1-C2-C3 -156°; C4-C5-C6-C7 170°; C6-C7-C8-C9 123°; C9-C10-B11-O12 -49°; C10-B11-O12-H26 -12° | 0.172

Nc1ccc(/C=C\[C@@H]2C[C@@H]2B(O)O)cc1

1: H16-N1-C2-C3 -157°; C4-C5-C6-C7 -39°; C6-C7-C8-C9 -162°; C9-C10-B11-O12 -17°; C10-B11-O12-H26 -178° | 0.000
2: H16-N1-C2-C3 158°; C4-C5-C6-C7 30°; C6-C7-C8-C9 131°; C9-C10-B11-O12 -2°; C10-B11-O12-H26 -177° | 0.017
3: H16-N1-C2-C3 -26°; C4-C5-C6-C7 27°; C6-C7-C8-C9 134°; C9-C10-B11-O12 -178°; C10-B11-O12-H26 14° | 0.017

Nc1ccc(/C=C\[C@@H]2C[C@H]2B(O)O)cc1

1: H16-N1-C2-C3 26°; C4-C5-C6-C7 -35°; C6-C7-C8-C9 -165°; C9-C10-B11-O12 -152°; C10-B11-O12-H26 1° | 0.000
2: H16-N1-C2-C3 158°; C4-C5-C6-C7 -35°; C6-C7-C8-C9 -165°; C9-C10-B11-O12 32°; C10-B11-O12-H26 0° | 0.042
3: H16-N1-C2-C3 157°; C4-C5-C6-C7 -36°; C6-C7-C8-C9 -165°; C9-C10-B11-O12 31°; C10-B11-O12-H26 -1° | 0.117

Nc1ccc(/C=C/[C@@H]2C[C@@H]2Br)cc1

1: H14-N1-C2-C3 157°; C4-C5-C6-C7 179°; C6-C7-C8-C9 -26° | 0.000
2: H14-N1-C2-C3 -157°; C4-C5-C6-C7 -12°; C6-C7-C8-C9 130° | 0.069